Computed proton affinities (isolated molecules, 298.15 K, machine-learned potential, ±2 kJ/mol):

CC(=O)OCNC(=O)NCC(N)=O:

{"ion_formed": "CC(=O)OCNC(=[OH+])NCC(N)=O", "atom": "O", "proton_affinity_kj_per_mol": 953}

CC(=O)OCNC(=O)NCCN:

{"ion_formed": "CC(=O)OCNC(=O)NCC[NH3+]", "atom": "N", "proton_affinity_kj_per_mol": 979}

CC(=O)OCNC(=O)NCCc1ccccc1:

{"ion_formed": "CC(=O)OCNC(=[OH+])NCCc1ccccc1", "atom": "O", "proton_affinity_kj_per_mol": 941}

CC(=O)OCNC(=O)NCF:

{"ion_formed": "CC(=O)OCNC(=[OH+])NCF", "atom": "O", "proton_affinity_kj_per_mol": 905}

CC(=O)OCNC(=O)NC[N+](=O)[O-]:

{"ion_formed": "CC(=O)OCNC(=[OH+])NC[N+](=O)[O-]", "atom": "O", "proton_affinity_kj_per_mol": 861}

CC(C)(C)CNC(=O)NCC#N:

{"ion_formed": "CC(C)(C)CNC(=[OH+])NCC#N", "atom": "O", "proton_affinity_kj_per_mol": 887}

CC(C)(C)CNC(=O)NCC(C)(C)C:

{"ion_formed": "CC(C)(C)CNC(=[OH+])NCC(C)(C)C", "atom": "O", "proton_affinity_kj_per_mol": 940}

CC(C)(C)CNC(=O)NCC(F)(F)F:

{"ion_formed": "CC(C)(C)CNC(=[OH+])NCC(F)(F)F", "atom": "O", "proton_affinity_kj_per_mol": 899}

CC(C)(C)CNC(=O)NCC(N)=O:

{"ion_formed": "CC(C)(C)CNC(=[OH+])NCC(N)=O", "atom": "O", "proton_affinity_kj_per_mol": 954}

CC(C)(C)CNC(=O)NCC=O:

{"ion_formed": "CC(C)(C)CNC(=[OH+])NCC=O", "atom": "O", "proton_affinity_kj_per_mol": 922}

CC(C)(C)CNC(=O)NCCN:

{"ion_formed": "CC(C)(C)CNC(=O)NCC[NH3+]", "atom": "N", "proton_affinity_kj_per_mol": 995}
{"ion_formed": "CC(C)(C)CNC(=[OH+])NCCN", "atom": "O", "proton_affinity_kj_per_mol": 994}

CC(C)(C)CNC(=O)NCCO:

{"ion_formed": "CC(C)(C)CNC(=[OH+])NCCO", "atom": "O", "proton_affinity_kj_per_mol": 955}